Enthalpies of isomers, computed (gas phase, 298.15 K)

C9H12O2 (±0.5 kcal/mol):

isomer: relative enthalpy (kcal/mol)
COCOc1cccc(C)c1: 0.0
CC(C)(C)c1cocc1C=O: 0.3
CCC/C(O)=C/c1ccco1: 2.7
C=C(C)CC=C=COC(C)=O: 30.8
C=C/C=C(\OC)C(=O)C(=C)C: 33.2
C#C[C@H](C=C)OC/C=C/OC: 78.3

C6H9NO4 (±0.5 kcal/mol):

CC(=O)CN(C(C)=O)C(=O)O: 0.0
COC/C=N\C(=O)CC(=O)O: 37.5
COC/C=C/C(=O)C[N+](=O)[O-]: 119.8
C=CO[C@H](/C=C/[N+](=O)[O-])OC: 134.9

C10H13NO (±0.2 kcal/mol):

CC(C)/C=C/C=N/c1ccco1: 0.0
CC(C)/C=C\C=N\c1ccco1: 1.7
CC(C)/C=C/C=N\c1ccco1: 3.9
CC(C)/C=C\C=N/c1ccco1: 6.2

C3H7FO2 (±0.16 kcal/mol):

C[C@H](O)[C@@H](O)F: 0.0
C[C@H](O)[C@H](O)F: 0.2

C6H12N2O2 (±0.5 kcal/mol):

CC(=O)NC(=O)NC(C)C: 0.0
CC(=O)NCN(C)C(C)=O: 15.7
NC(=O)[C@H]1CCC[C@@H](O)N1: 18.0
CN1CCN(C(=O)O)CC1: 24.9
NC(=O)[C@](N)(O)CC1CC1: 33.8
O=C(NCO)NCC1CC1: 40.1
C=CCNC(=O)NCOC: 46.6
O=[N+]([O-])[C@H]1CCCCCN1: 95.0

C11H18N4O2 (±0.3 kcal/mol):

CC(=O)[C@H]1NCC[C@@H]1N(CNN)c1ccco1: 0.0
CC(=O)[C@H]1NCC[C@H]1N(CNN)c1ccco1: 2.0

C8H10O (±0.4 kcal/mol):

COCc1ccccc1: 0.0
Cc1ccc(C2CC2)o1: 16.3
C=C[C@H](O)/C=C\C#CC: 52.0
C#CC=C=CCCOC: 78.6

C13H15N3O (±0.7 kcal/mol):

CC(=O)c1ccnc2nc(C(C)(C)C)cnc12: 0.0
C=C(OCC)c1c(CN)ncc2cnccc12: 20.4